## Bond strengths of O=CC(C=CC1CC1)C(F)(F)F, computed (gas phase, 298.15 K, ±0.5 kcal/mol)

bond: radicals formed; bond dissociation enthalpy (kcal/mol)
- C-C: formyl radical, [CH]=O + FC(F)(F)[CH]C=CC1CC1; 64.6
- C-C: O=C[CH]C=CC1CC1 + F[C](F)F; 74.4
- C-H: O=C[C](C=CC1CC1)C(F)(F)F + hydrogen atom, [H]; 77.6
- C-H: O=[C]C(C=CC1CC1)C(F)(F)F + hydrogen atom, [H]; 89.9
- C-H: O=CC(C=C[C]1CC1)C(F)(F)F + hydrogen atom, [H]; 93.6
- C-C: O=C[CH]C(F)(F)F + [CH]=CC1CC1; 95.7
- C-H: O=CC(C=[C]C1CC1)C(F)(F)F + hydrogen atom, [H]; 107.0
- C-H: O=CC(C=CC1[CH]C1)C(F)(F)F + hydrogen atom, [H]; 108.5
- C-H: O=CC([C]=CC1CC1)C(F)(F)F + hydrogen atom, [H]; 110.5
- C-C: [CH]=CC(C=O)C(F)(F)F + [CH]1CC1; 111.4
- C-F: O=CC(C=CC1CC1)[C](F)F + fluorine atom, [F]; 126.9